**Electron affinities of radicals (calculated, gas phase, 298.15 K, machine-learned potential, ±0.02 eV)**

radical: anion; electron affinity (eV)
[CH2]C(=O)NCC=O: [CH2-]C(=O)NCC=O; 1.853
CC(=O)N[CH]C=O: CC(=O)N[CH-]C=O; 1.858
N#C[CH]Cl: N#C[CH-]Cl; 1.897
[CH2]C(=O)c1ncc(O)cn1: [CH2-]C(=O)c1ncc(O)cn1; 1.941
[CH2]C(=O)Nc1ccc(NC(C)=O)s1: [CH2-]C(=O)Nc1ccc(NC(C)=O)s1; 2.155
N[C](C(N)=O)C(=O)NCCO: NC(=O)[C-](N)C(=O)NCCO; 2.177
[CH2]C(=O)NCNC(=O)CC(N)=O: [CH2-]C(=O)NCNC(=O)CC(N)=O; 2.180
NC(=O)C(N)C(=O)NCC[O]: NC(=O)C(N)C(=O)NCC[O-]; 2.265
CC(=O)[N]c1ccc(NC(C)=O)s1: CC(=O)[N-]c1ccc(NC(C)=O)s1; 2.456
CN(C)C([O])c1ccccc1: CN(C)C([O-])c1ccccc1; 2.481
Cc1ccc(C(C)([O])O)cc1: Cc1ccc(C(C)([O-])O)cc1; 2.681
CC(=O)NCNC(=O)[CH]C(N)=O: CC(=O)NCNC(=O)[CH-]C(N)=O; 2.795
CC(=O)[N]CC=O: CC(=O)[N-]CC=O; 3.068
CC(=O)c1ncc([O])cn1: CC(=O)c1ncc([O-])cn1; 3.388
CC(=O)[N]CNC(=O)CC(N)=O: CC(=O)[N-]CNC(=O)CC(N)=O; 3.478
NC(=O)C(N)C(=O)[N]CCO: NC(=O)C(N)C(=O)[N-]CCO; 3.668
CC(=O)NCNC(=O)CC([NH])=O: CC(=O)NCNC(=O)CC([NH-])=O; 3.674
CC(=O)NC[N]C(=O)CC(N)=O: CC(=O)NC[N-]C(=O)CC(N)=O; 3.723
[NH]C(=O)C(N)C(=O)NCCO: [NH-]C(=O)C(N)C(=O)NCCO; 3.772
O=C1[CH]C(=O)N(OC(F)(F)F)C(=O)N1: O=c1[cH-]c(=O)n(OC(F)(F)F)c(=O)[nH]1; 3.840
O=C1CC(=O)N(OC(F)(F)F)C(=O)[N]1: O=C1CC(=O)N(OC(F)(F)F)C(=O)[N-]1; 4.736